Tautomeric equilibria (calculated, gas phase, 298.15 K, from a machine-learned potential, ±0.4 kcal/mol)

{"tautomer_a": "CC(=O)OCC(=O)OO", "tautomer_b": "CC(=O)OC=C(O)OO", "delta_h_a_to_b_kcal_per_mol": 24.5, "delta_g_a_to_b_kcal_per_mol": 24.4}
{"tautomer_a": "CC(=O)OCC(=O)OO", "tautomer_b": "C=C(O)OC=C(O)OO", "delta_h_a_to_b_kcal_per_mol": 51.3, "delta_g_a_to_b_kcal_per_mol": 50.9}
{"tautomer_a": "CC(=O)OCC(=O)OO", "tautomer_b": "C=C(O)OCC(=O)OO", "delta_h_a_to_b_kcal_per_mol": 27.3, "delta_g_a_to_b_kcal_per_mol": 27.7}
{"tautomer_a": "CCC=CC(C)=O", "tautomer_b": "CC=CC=C(C)O", "delta_h_a_to_b_kcal_per_mol": 7.3, "delta_g_a_to_b_kcal_per_mol": 7.2}
{"tautomer_a": "CCC=CC(C)=O", "tautomer_b": "CC=CCC(C)=O", "delta_h_a_to_b_kcal_per_mol": 1.7, "delta_g_a_to_b_kcal_per_mol": 1.0}
{"tautomer_a": "CCC=CC(C)=O", "tautomer_b": "C=C(O)CC=CC", "delta_h_a_to_b_kcal_per_mol": 12.9, "delta_g_a_to_b_kcal_per_mol": 12.9}
{"tautomer_a": "CCC=CC(C)=O", "tautomer_b": "C=C(O)C=CCC", "delta_h_a_to_b_kcal_per_mol": 10.6, "delta_g_a_to_b_kcal_per_mol": 10.8}
{"tautomer_a": "CC(O)C(=O)OCCN", "tautomer_b": "CC(O)=C(O)OCCN", "delta_h_a_to_b_kcal_per_mol": 22.4, "delta_g_a_to_b_kcal_per_mol": 23.4}
{"tautomer_a": "CC(O)C(=O)OCCN", "tautomer_b": "CC(=O)C(O)OCCN", "delta_h_a_to_b_kcal_per_mol": 13.1, "delta_g_a_to_b_kcal_per_mol": 12.7}
{"tautomer_a": "CC(O)C(=O)OCCN", "tautomer_b": "C=C(O)C(O)OCCN", "delta_h_a_to_b_kcal_per_mol": 23.3, "delta_g_a_to_b_kcal_per_mol": 24.5}
{"tautomer_a": "CP(C)c1nc[nH]n1", "tautomer_b": "CP(C)c1ncn[nH]1", "delta_h_a_to_b_kcal_per_mol": -1.9, "delta_g_a_to_b_kcal_per_mol": -1.8}
{"tautomer_a": "CP(C)c1nc[nH]n1", "tautomer_b": "CP(C)c1nnc[nH]1", "delta_h_a_to_b_kcal_per_mol": 3.8, "delta_g_a_to_b_kcal_per_mol": 3.8}
{"tautomer_a": "NC(CO)C(=O)NCO", "tautomer_b": "NC(=CO)C(O)NCO", "delta_h_a_to_b_kcal_per_mol": 24.3, "delta_g_a_to_b_kcal_per_mol": 24.5}
{"tautomer_a": "NC(CO)C(=O)NCO", "tautomer_b": "N=C(CO)C(O)NCO", "delta_h_a_to_b_kcal_per_mol": 24.4, "delta_g_a_to_b_kcal_per_mol": 24.4}
{"tautomer_a": "NC(CO)C(=O)NCO", "tautomer_b": "NC(C=O)C(O)NCO", "delta_h_a_to_b_kcal_per_mol": 18.3, "delta_g_a_to_b_kcal_per_mol": 18.4}
{"tautomer_a": "NC(CO)C(=O)NCO", "tautomer_b": "NC(CO)=C(O)NCO", "delta_h_a_to_b_kcal_per_mol": 26.9, "delta_g_a_to_b_kcal_per_mol": 26.7}
{"tautomer_a": "CC(=O)NCCCBr", "tautomer_b": "CC(O)=NCCCBr", "delta_h_a_to_b_kcal_per_mol": 15.1, "delta_g_a_to_b_kcal_per_mol": 15.7}
{"tautomer_a": "CC(=O)NCCCBr", "tautomer_b": "C=C(O)NCCCBr", "delta_h_a_to_b_kcal_per_mol": 25.1, "delta_g_a_to_b_kcal_per_mol": 25.9}
{"tautomer_a": "C#CCCC(S)CC=O", "tautomer_b": "C#CCCC(S)C=CO", "delta_h_a_to_b_kcal_per_mol": 6.6, "delta_g_a_to_b_kcal_per_mol": 7.0}
{"tautomer_a": "CSc1cc(N)on1", "tautomer_b": "CSC1=NOC(=N)C1", "delta_h_a_to_b_kcal_per_mol": 7.2, "delta_g_a_to_b_kcal_per_mol": 7.3}
{"tautomer_a": "CSc1cc(N)on1", "tautomer_b": "CSc1cc(=N)o[nH]1", "delta_h_a_to_b_kcal_per_mol": 19.9, "delta_g_a_to_b_kcal_per_mol": 19.8}
{"tautomer_a": "CN(C)CC=NCC=O", "tautomer_b": "CN(C)CC=NC=CO", "delta_h_a_to_b_kcal_per_mol": -0.4, "delta_g_a_to_b_kcal_per_mol": 0.5}
{"tautomer_a": "CC(=O)CNCC1CC1", "tautomer_b": "C=C(O)CNCC1CC1", "delta_h_a_to_b_kcal_per_mol": 10.4, "delta_g_a_to_b_kcal_per_mol": 11.1}
{"tautomer_a": "CC(=O)CNCC1CC1", "tautomer_b": "CC(O)=CNCC1CC1", "delta_h_a_to_b_kcal_per_mol": 6.7, "delta_g_a_to_b_kcal_per_mol": 7.4}
{"tautomer_a": "O=C1OCCC1[SiH3]", "tautomer_b": "OC1=C([SiH3])CCO1", "delta_h_a_to_b_kcal_per_mol": 19.5, "delta_g_a_to_b_kcal_per_mol": 19.4}
{"tautomer_a": "COC1CCC(=O)N1", "tautomer_b": "COC1CC=C(O)N1", "delta_h_a_to_b_kcal_per_mol": 27.3, "delta_g_a_to_b_kcal_per_mol": 27.9}
{"tautomer_a": "COC1CCC(=O)N1", "tautomer_b": "COC1CCC(O)=N1", "delta_h_a_to_b_kcal_per_mol": 12.1, "delta_g_a_to_b_kcal_per_mol": 12.1}